Tautomeric equilibria (calculated, isolated molecules, 298.15 K, machine-learned potential, ±2 kJ/mol):

tautomer A: tautomer B | ΔH (A to B) (kJ/mol) | ΔG (A to B) (kJ/mol) | B at equilibrium (%)
CC(C)=C1C=CC(C(=N)O)C=C1: CC(C)c1ccc(C(N)=O)cc1 | -165 | -161 | >99
CC(C)=C1C=CC(C(N)=O)C=C1: CC(C)c1ccc(C(N)=O)cc1 | -115 | -110 | >99
CC(C)c1ccc(C(=N)O)cc1: CC(C)c1ccc(C(N)=O)cc1 | -47 | -48 | >99
CC(C)=c1ccc(=C(N)O)cc1: CC(C)c1ccc(C(N)=O)cc1 | -163 | -157 | >99
OC1=CC(F)CCN1: O=C1CC(F)CCN1 | -79 | -79 | >99
OC1=NCCC(F)C1: O=C1CC(F)CCN1 | -39 | -40 | >99